# Computed geometry and vibrations of CC(=O)N[C@@H]1[C@H]2CCCN[C@@]23CCC[C@H]3[C@@]1(O)[C@H](C)O, C15H26N2O3 (isolated molecules, Å, at the energy minimum)

Harmonic vibrations (cm^-1): 50, 59, 74, 77, 89, 110, 141, 148, 165, 192, 197, 220, 228, 236, 274, 288, 290, 322, 326, 347, 354, 398, 426, 469, 480, 499, 504, 508, 524, 558, 593, 601, 619, 638, 669, 682, 706, 763, 791, 806, 855, 868, 883, 901, 917, 924, 932, 947, 973, 988, 995, 1011, 1014, 1024, 1050, 1059, 1063, 1084, 1088, 1107, 1129, 1138, 1139, 1155, 1164, 1175, 1189, 1195, 1203, 1222, 1223, 1241, 1257, 1273, 1285, 1303, 1306, 1317, 1326, 1334, 1341, 1349, 1355, 1362, 1377, 1381, 1386, 1399, 1407, 1409, 1417, 1443, 1467, 1476, 1478, 1489, 1490, 1495, 1497, 1501, 1502, 1505, 1517, 1524, 1565, 1713, 2972, 3018, 3028, 3029, 3032, 3033, 3035, 3049, 3055, 3059, 3069, 3076, 3078, 3090, 3100, 3115, 3129, 3131, 3134, 3137, 3147, 3157, 3502, 3622, 3638, 3848
Zero-point energy: 11.146 eV
Entropy at 298.15 K (vibrations below 60 cm^-1 counted as 60): 588.2 J/(mol K)
Rotational constants (GHz): 0.519, 0.301, 0.236

46
CC(=O)N[C@@H]1[C@H]2CCCN[C@@]23CCC[C@H]3[C@@]1(O)[C@H](C)O C15H26N2O3
C 0.4462 4.5524 -0.2246
C -0.2602 3.2241 -0.1666
O -1.4779 3.1417 -0.3027
N 0.5245 2.1418 0.0209
C -0.0037 0.7989 0.0425
C 0.7631 -0.1270 0.9676
C 0.8423 0.0818 2.4647
C 1.7848 -1.0096 2.9888
C 1.3696 -2.4104 2.5406
N 1.1727 -2.4837 1.0855
C 0.1898 -1.4960 0.6322
C -1.2324 -1.7811 1.1668
C -1.7800 -2.7799 0.1533
C -1.3842 -2.1467 -1.1818
C -0.0276 -1.4575 -0.9073
C 0.1041 0.0452 -1.3095
O 1.4429 0.2982 -1.7573
C -0.9054 0.5153 -2.3869
C -0.4166 1.6771 -3.2388
O -2.1691 0.7999 -1.8117
H -0.1189 5.2708 0.3627
H 0.4493 4.8953 -1.2586
H 1.4702 4.5039 0.1378
H 1.5217 2.2507 -0.0432
H -1.0486 0.8778 0.3309
H 1.7915 -0.1444 0.5910
H 1.2337 1.0699 2.7139
H -0.1461 -0.0020 2.9238
H 1.8351 -0.9927 4.0783
H 2.7894 -0.8053 2.6117
H 0.4703 -2.7019 3.0985
H 2.1514 -3.1222 2.8050
H 0.8678 -3.4194 0.8430
H -1.2384 -2.1483 2.1909
H -1.8446 -0.8769 1.1397
H -1.2966 -3.7516 0.2849
H -2.8535 -2.9376 0.2423
H -2.1374 -1.4112 -1.4544
H -1.3159 -2.8715 -1.9918
H 0.7829 -2.0071 -1.3942
H 1.7504 -0.4731 -2.2363
H -1.0816 -0.3322 -3.0551
H -1.2092 1.9409 -3.9367
H 0.4769 1.4119 -3.7976
H -0.1896 2.5532 -2.6349
H -2.0930 1.6383 -1.3273